Conformers, calculated (gas phase, atoms numbered as in the SMILES, hydrogens last, machine-learned potential, ±0.004 eV)

NC[C@@H](C(=O)NCCl)C(F)(F)F:

conformer: shape, ΔE (eV)
1: H13-N1-C2-C3 -76°; N1-C2-C3-C4 -66°; C2-C3-C4-O5 -134°; C3-C4-N6-C7 -172°; C4-N6-C7-Cl8 88°; hydrogen bond N6-H···N1 1.99 Å, 0.000
2: H13-N1-C2-C3 -78°; N1-C2-C3-C4 65°; C2-C3-C4-O5 9°; C3-C4-N6-C7 174°; C4-N6-C7-Cl8 -93°, 0.062
3: H13-N1-C2-C3 71°; N1-C2-C3-C4 75°; C2-C3-C4-O5 140°; C3-C4-N6-C7 -172°; C4-N6-C7-Cl8 91°; hydrogen bond N6-H···N1 1.99 Å, 0.090
4: H13-N1-C2-C3 -61°; N1-C2-C3-C4 64°; C2-C3-C4-O5 9°; C3-C4-N6-C7 173°; C4-N6-C7-Cl8 -92°, 0.105
5: H13-N1-C2-C3 76°; N1-C2-C3-C4 -67°; C2-C3-C4-O5 -4°; C3-C4-N6-C7 173°; C4-N6-C7-Cl8 -90°, 0.115

NCC[C@@H](F)C(=O)NCBr:

1: H11-N1-C2-C3 86°; N1-C2-C3-C4 -52°; C2-C3-C4-F5 -178°; C3-C4-C6-O7 73°; C4-C6-N8-C9 -175°, 0.000
2: H11-N1-C2-C3 165°; N1-C2-C3-C4 -63°; C2-C3-C4-F5 161°; C3-C4-C6-O7 63°; C4-C6-N8-C9 172°, 0.020
3: H11-N1-C2-C3 -54°; N1-C2-C3-C4 76°; C2-C3-C4-F5 -61°; C3-C4-C6-O7 58°; C4-C6-N8-C9 172°, 0.067
4: H11-N1-C2-C3 59°; N1-C2-C3-C4 80°; C2-C3-C4-F5 167°; C3-C4-C6-O7 75°; C4-C6-N8-C9 -175°; hydrogen bond N1-H···O7 2.12 Å, 0.086
5: H11-N1-C2-C3 55°; N1-C2-C3-C4 -177°; C2-C3-C4-F5 168°; C3-C4-C6-O7 68°; C4-C6-N8-C9 -175°, 0.094